Calculated positions (Å) and forces (eV/Å, ±0.009), distorted molecules. Atoms in the order of the SMILES, hydrogens last

CO[C@H](N)C(=O)NCBr

Energy above the relaxed shape: 0.33 eV

18
positions, forces
C -1.88 0.03 -1.88 -1.55 -2.40 0.44
O -1.12 0.11 -0.70 -0.13 0.03 -0.05
C 0.15 -0.41 -0.84 1.97 1.00 -1.07
N 0.22 -1.81 -1.09 -2.14 -0.92 1.08
C 0.97 0.00 0.38 2.17 -0.27 0.46
O 2.12 -0.46 0.57 -2.50 0.92 -0.26
N 0.41 0.97 1.18 2.00 -1.48 -0.85
C 1.00 1.30 2.40 -0.40 1.20 0.51
Br 0.44 0.16 3.87 -0.17 -0.19 0.31
H -1.98 -1.06 -2.18 0.17 1.27 0.22
H -1.50 0.57 -2.70 0.89 0.78 -0.75
H -2.88 0.39 -1.65 0.06 0.07 0.07
H 0.68 0.06 -1.74 -0.61 -0.30 1.07
H 1.12 -2.11 -1.34 1.25 -0.11 -0.36
H -0.05 -2.35 -0.25 0.19 0.43 -0.64
H -0.53 1.14 0.99 -1.94 0.53 -0.14
H 2.06 1.18 2.34 0.73 -0.17 -0.15
H 0.75 2.33 2.67 0.02 -0.40 0.12

COc1ccc([C@H]2CC[C@@H]2C2CC2)cc1

Energy above the relaxed shape: 0.69 eV

33
positions, forces
C 5.07 -0.25 -1.47 -0.04 0.04 -0.06
O 3.87 0.04 -2.15 -0.01 0.01 -0.31
C 2.77 0.24 -1.38 1.42 -0.42 2.23
C 1.59 0.53 -2.07 0.02 -0.02 0.38
C 0.42 0.76 -1.37 0.02 -0.01 0.01
C 0.38 0.72 0.03 0.38 -0.07 -0.16
C -0.89 0.96 0.78 0.04 0.01 0.05
C -1.77 2.20 0.47 0.01 -0.02 -0.04
C -3.01 1.33 0.76 -0.03 0.00 -0.02
C -2.14 0.08 0.50 -0.02 -0.01 -0.02
C -2.34 -1.16 1.31 0.01 0.03 0.01
C -1.74 -2.45 0.84 -0.01 -0.02 0.02
C -3.23 -2.25 0.79 0.00 -0.01 -0.03
C 1.56 0.43 0.70 2.33 -0.53 0.12
C 2.86 0.16 0.08 -9.44 2.34 -5.82
H 4.99 -1.17 -0.89 -0.02 -0.01 0.00
H 5.36 0.57 -0.81 -0.01 -0.01 -0.01
H 5.83 -0.38 -2.24 -0.01 0.00 0.01
H 1.61 0.57 -3.15 0.07 -0.02 0.04
H -0.49 0.99 -1.92 -0.01 0.01 -0.02
H -0.69 0.93 1.86 0.00 0.00 0.00
H -1.71 2.46 -0.58 -0.01 0.00 0.02
H -1.61 3.09 1.08 0.00 0.01 0.01
H -3.30 1.38 1.81 0.00 0.00 0.01
H -3.90 1.47 0.14 0.03 0.00 0.02
H -2.16 -0.17 -0.57 0.00 0.01 0.02
H -2.36 -1.00 2.38 0.00 -0.01 -0.01
H -1.20 -2.43 -0.10 0.01 0.00 -0.01
H -1.35 -3.13 1.57 0.00 0.00 0.00
H -3.69 -2.10 -0.18 0.00 0.00 0.01
H -3.84 -2.80 1.50 0.00 0.00 0.00
H 1.56 0.38 1.78 -0.22 0.04 0.10
H 3.65 -0.03 0.57 5.47 -1.35 3.44